A distorted molecule, calculated forces (eV/Å, ±0.009) and positions (Å). Atoms in the order of the SMILES, hydrogens last

CC/C=C\OCS:

Energy above the relaxed shape: 0.93 eV

atom	Fx (eV/Å)	Fy (eV/Å)	Fz (eV/Å)	x (Å)	y (Å)	z (Å)
C1	-4.29	-5.57	-1.18	2.66	-0.60	-0.69
C2	0.07	1.93	0.51	1.67	0.44	-0.41
C3	0.14	-0.17	-0.05	0.86	0.23	0.83
C4	0.03	0.01	-0.06	-0.47	0.24	0.89
O5	0.04	0.00	0.01	-1.25	0.47	-0.21
C6	-0.03	-0.03	0.01	-2.62	0.63	0.05
S7	0.00	0.00	0.00	-3.48	-0.87	0.59
H8	1.23	0.73	-1.22	3.17	-0.59	-1.60
H9	1.91	2.43	0.59	1.92	-1.65	-0.94
H10	1.21	0.12	1.29	3.19	-1.02	0.11
H11	0.14	-0.18	-0.08	1.00	0.65	-1.25
H12	-0.47	0.69	0.18	2.31	1.31	-0.28
H13	0.00	0.00	0.01	1.38	0.04	1.75
H14	0.00	0.01	0.00	-1.01	0.06	1.81
H15	0.00	0.01	0.01	-2.78	1.36	0.85
H16	0.00	0.00	-0.01	-3.06	1.00	-0.87
H17	0.01	0.00	0.00	-3.37	-1.51	-0.58

Bond to hydrogen, length, relaxed length, force on H away from its neighbour:
C1–H8 1.04 1.09 1.67
C1–H9 1.31 1.09 -3.14
C1–H10 1.05 1.09 1.55
C2–H11 1.09 1.09 -0.06
C2–H12 1.09 1.09 0.30
C3–H13 1.07 1.07 0.01
C4–H14 1.08 1.08 0.00
C6–H15 1.09 1.09 0.01
C6–H16 1.08 1.08 0.01
S7–H17 1.34 1.34 0.00